Computed isomers of C11H14Br2ClNO5S3 (gas phase, 298.15 K, ±0.3 kcal/mol)

{"isomer": "CC[C@]1(C=O)S[C@H](C(=O)O)[C@H](Cl)[C@@H]2[C@H]1[C@H](Br)S[C@@]2(Br)S(N)(=O)=O", "enthalpy_above_the_lowest_of_these_kcal_per_mol": 8.2}
{"isomer": "CC[C@]1(C=O)S[C@H](C(=O)O)[C@H](Cl)[C@@H]2[C@H]1[C@@H](Br)S[C@]2(Br)S(N)(=O)=O", "enthalpy_above_the_lowest_of_these_kcal_per_mol": 6.4}
{"isomer": "CC[C@]1(C=O)S[C@H](C(=O)O)[C@H](Cl)[C@@H]2[C@@H]1[C@H](Br)S[C@]2(Br)S(N)(=O)=O", "enthalpy_above_the_lowest_of_these_kcal_per_mol": 3.4}
{"isomer": "CC[C@]1(C=O)S[C@H](C(=O)O)[C@@H](Cl)[C@H]2[C@H]1[C@@H](Br)S[C@@]2(Br)S(N)(=O)=O", "enthalpy_above_the_lowest_of_these_kcal_per_mol": 0.0}